# (CsCl)10 clusters by shape (from a machine-learned potential, ±0.017 eV), calculated

| shape | neighbours per atom | length × width × height (Å) | energy above the lowest of the shapes tried (eV) |
| --- | --- | --- | --- |
| block of 2 × 2 × 5 atoms | 3.6 | 13.3 × 3.5 × 3.5 | 0.00 |
| stack of 2 rings of 10 atoms | 3.0 | 10.6 × 10.1 × 3.4 | 1.38 |
| hollow cage | 3.0 | 9.7 × 9.5 × 6.6 | 1.08 |

Lowest (Å):
Cs 0.105 0.136 0.400
Cl 0.119 0.147 3.686
Cs 0.053 0.067 7.041
Cl 0.121 0.125 10.397
Cs 0.104 0.099 13.682
Cl 0.221 3.362 0.407
Cs 0.060 3.508 3.708
Cl 0.142 3.397 7.047
Cs 0.036 3.485 10.385
Cl 0.177 3.327 13.686
Cl 3.333 0.189 0.407
Cs 3.478 0.045 3.709
Cl 3.384 0.143 7.046
Cs 3.481 0.052 10.383
Cl 3.331 0.193 13.685
Cs 3.449 3.416 0.410
Cl 3.420 3.406 3.696
Cs 3.473 3.474 7.052
Cl 3.397 3.412 10.408
Cs 3.404 3.421 13.694


# (LiF)4 clusters by shape (machine-learned potential, ±1.7 kJ/mol)

| shape | neighbours per atom | length × width × height (Å) | energy above the lowest (kJ/mol) |
| --- | --- | --- | --- |
| cube | 3.0 | 1.9 × 1.9 × 1.9 | 0 |
| flat ring | 2.0 | 4.1 × 4.1 × 0.0 | 50 |
| flat sheet | 2.5 | 5.2 × 2.1 × 0.0 | 60 |

Lowest (Å):
Li 0.079 0.078 0.102
F -0.027 -0.006 1.910
F -0.036 1.883 -0.023
Li 0.067 1.800 1.785
F 1.886 -0.017 0.001
Li 1.779 0.107 1.806
Li 1.771 1.790 0.084
F 1.873 1.916 1.889


# (MgO)9 clusters by shape (±1.7 kJ/mol)

shape,neighbours per atom,length × width × height (Å),energy above the lowest of the shapes tried (kJ/mol)
block of 2 × 3 × 3 atoms,3.7,4.1 × 4.1 × 2.2,43
stack of 3 rings of 6 atoms,3.3,4.1 × 4.0 × 3.6,0

Lowest (Å):
18
Mg9O9
Mg      1.803      0.031      0.188
O       0.961      1.720      0.117
Mg     -0.921      1.586      0.190
O      -1.961      0.013      0.100
Mg     -0.901     -1.547      0.173
O       0.981     -1.666      0.098
O       2.058      0.023      2.102
Mg      0.983      1.756      2.109
O      -1.056      1.799      2.104
Mg     -2.019      0.002      2.092
O      -1.035     -1.784      2.085
Mg      1.003     -1.722      2.090
Mg      1.794      0.011      4.014
O       0.952      1.698      4.100
Mg     -0.929      1.563      4.016
O      -1.970     -0.010      4.084
Mg     -0.911     -1.570      4.000
O       0.972     -1.687      4.082


# (ZnO)2 clusters by shape (±0.4 kcal/mol)

| shape | neighbours per atom | length × width × height (Å) | energy above the lowest (kcal/mol) |
| --- | --- | --- | --- |
| chain | 1.5 | 4.9 × 1.0 × 0.0 | 10.7 |
| flat ring | 2.0 | 2.3 × 1.8 × 0.0 | 0.0 |

Lowest (Å):
Zn 1.016 0.905 -1.967
Zn 0.028 -1.120 -1.437
O 1.520 -0.318 -0.644
O -0.476 0.103 -2.761